Distorted molecules, calculated positions (Å) and forces (kJ/mol/Å, ±0.9). Atoms in the order of the SMILES, hydrogens last

**CP(C)CCCc1ccccc1**

Energy above the relaxed shape: 194.4 kJ/mol

atom x y z Fx Fy Fz
C1 -2.952 -1.141 -1.874 2.8 -0.3 1.1
P2 -1.494 -0.037 -1.684 -5.9 11.9 3.2
C3 -0.669 -0.362 -3.291 3.9 -4.2 1.6
C4 -0.438 -1.117 -0.622 6.4 26.9 10.3
C5 -0.882 -1.185 0.838 101.2 -237.9 5.5
C6 -0.608 -0.055 1.716 -591.7 585.3 -440.8
C7 0.581 0.730 1.592 259.6 -76.3 108.0
C8 0.946 1.758 0.724 -47.8 -8.0 -15.2
C9 2.246 2.256 0.715 -5.8 -7.3 11.2
C10 3.201 1.729 1.578 -1.1 -6.2 2.8
C11 2.847 0.704 2.449 14.9 1.5 15.7
C12 1.548 0.211 2.454 107.6 53.3 3.5
H13 -3.505 -1.191 -0.937 -0.4 0.2 -0.3
H14 -3.619 -0.731 -2.631 0.1 0.0 0.0
H15 -2.657 -2.150 -2.169 -0.7 -1.1 -0.4
H16 0.307 0.124 -3.302 -1.1 -0.4 -0.3
H17 -1.263 0.060 -4.100 -0.7 0.3 0.6
H18 -0.534 -1.430 -3.469 0.0 -0.6 -1.4
H19 0.579 -0.722 -0.679 -0.4 -0.8 -1.5
H20 -0.419 -2.122 -1.055 -2.8 0.4 7.1
H21 -0.250 -1.906 1.363 0.1 -113.9 -55.4
H22 -1.903 -1.568 0.899 5.2 28.8 21.6
H23 -1.486 0.872 1.098 170.6 -188.5 142.6
H24 -1.160 0.015 2.597 -11.6 -60.5 185.4
H25 0.205 2.167 0.050 -4.2 -2.3 -1.4
H26 2.512 3.054 0.036 -3.7 -0.2 0.6
H27 4.211 2.114 1.574 0.3 0.2 -0.6
H28 3.582 0.294 3.128 3.7 1.0 -0.4
H29 1.278 -0.583 3.140 1.5 -1.2 -3.2

**N[C@H](F)C[C@@H]1CO1**

Energy above the relaxed shape: 409.5 kJ/mol

atom x y z Fx Fy Fz
N1 -0.912 -0.354 2.301 116.0 692.3 33.7
C2 -0.328 -0.602 1.149 -288.9 -756.6 64.6
F3 0.717 -1.511 1.383 227.3 -24.4 -12.2
C4 0.032 0.446 0.369 -71.8 98.8 -864.8
C5 0.698 -0.157 -1.048 -636.6 344.3 2.8
C6 0.665 0.653 -2.229 -597.5 155.7 -139.8
O7 -0.420 -0.692 -2.130 403.2 247.0 227.3
H8 -0.305 0.278 2.768 -12.6 51.8 140.8
H9 -1.296 -0.986 2.833 -207.4 -416.6 286.7
H10 -1.017 -1.343 0.750 -23.9 47.1 -162.4
H11 -0.831 1.025 -0.059 41.6 -77.2 71.3
H12 0.630 1.138 0.753 289.2 257.4 184.3
H13 1.529 -0.639 -0.953 420.2 -369.8 74.6
H14 1.199 0.533 -3.179 22.4 4.7 87.6
H15 -0.241 1.599 -2.245 318.8 -254.4 5.3